Relaxed molecules, calculated positions (Å). Atoms in the order of the SMILES, hydrogens last

# C=C[C@H](N/C=C/CC(C)=O)[S@@](C)=O

{"atoms": ["C", "C", "C", "N", "C", "C", "C", "C", "C", "O", "S", "C", "O", "H", "H", "H", "H", "H", "H", "H", "H", "H", "H", "H", "H", "H", "H", "H"],
 "positions": [[0.479, -0.289, 3.587], [0.915, -0.091, 2.344], [0.611, 1.136, 1.554], [0.426, 0.877, 0.146], [-0.706, 0.14, -0.208], [-1.457, 0.352, -1.294], [-2.582, -0.554, -1.698], [-2.224, -1.288, -2.98], [-1.317, -2.484, -2.838], [-2.633, -0.913, -4.056], [1.982, 2.364, 1.679], [3.323, 1.309, 1.117], [1.724, 3.32, 0.569], [0.748, -1.176, 4.141], [-0.159, 0.432, 4.078], [1.544, -0.825, 1.853], [-0.228, 1.679, 2.009], [0.532, 1.741, -0.38], [-0.927, -0.686, 0.459], [-1.233, 1.185, -1.95], [-2.772, -1.278, -0.903], [-3.491, 0.014, -1.89], [-1.881, -3.301, -2.385], [-0.484, -2.253, -2.176], [-0.953, -2.794, -3.813], [3.568, 0.585, 1.891], [4.163, 1.977, 0.953], [3.031, 0.824, 0.189]]}

Bonds of each atom but hydrogen, with their lengths:
C1: C2 1.332, H14 1.080, H15 1.081
C2: C1 1.332, C3 1.491, H16 1.084
C3: C2 1.491, N4 1.444, S11 1.845, H17 1.098
N4: C3 1.444, C5 1.396, H18 1.017
C5: N4 1.396, C6 1.337, H19 1.084
C6: C5 1.337, C7 1.500, H20 1.084
C7: C6 1.500, C8 1.520, H21 1.092, H22 1.089
C8: C7 1.520, C9 1.508, O10 1.211
C9: C8 1.508, H23 1.091, H24 1.089, H25 1.086
O10: C8 1.211
S11: C3 1.845, C12 1.796, O13 1.487
C12: S11 1.796, H26 1.088, H27 1.086, H28 1.087
O13: S11 1.487

Double bonds: C1=C2, C5=C6, C8=O10, S11=O13

C3 [C@H]: H17, N4, S11 anticlockwise seen from C2
C5=C6 E: N4 and C7 on opposite sides

# O=C(O)C[C@H](O)/C=C/c1ccc(C(F)(F)F)cc1

{"atoms": ["O", "C", "O", "C", "C", "O", "C", "C", "C", "C", "C", "C", "C", "F", "F", "F", "C", "C", "H", "H", "H", "H", "H", "H", "H", "H", "H", "H", "H"],
 "positions": [[-4.809, -2.225, -1.515], [-3.896, -2.107, -2.296], [-4.014, -2.429, -3.594], [-2.527, -1.588, -1.962], [-2.317, -1.456, -0.454], [-3.238, -0.548, 0.105], [-0.923, -0.991, -0.176], [-0.634, 0.137, 0.476], [0.713, 0.644, 0.762], [1.868, 0.118, 0.167], [3.117, 0.629, 0.471], [3.237, 1.686, 1.373], [4.602, 2.209, 1.701], [5.275, 1.371, 2.504], [5.349, 2.363, 0.6], [4.558, 3.391, 2.32], [2.106, 2.226, 1.966], [0.855, 1.706, 1.657], [-4.925, -2.721, -3.725], [-2.417, -0.608, -2.43], [-1.785, -2.248, -2.414], [-2.451, -2.448, -0.003], [-4.11, -0.92, -0.058], [-0.137, -1.642, -0.545], [-1.459, 0.733, 0.847], [1.79, -0.683, -0.552], [4.0, 0.224, -0.001], [2.198, 3.049, 2.659], [-0.029, 2.128, 2.116]]}

Bonds of each atom but hydrogen, with their lengths:
O1: C2 1.207
C2: O1 1.207, O3 1.343, C4 1.502
O3: C2 1.343, H19 0.966
C4: C2 1.502, C5 1.528, H20 1.092, H21 1.091
C5: C4 1.528, O6 1.409, C7 1.496, H22 1.098
O6: C5 1.409, H23 0.962
C7: C5 1.496, C8 1.335, H24 1.085
C8: C7 1.335, C9 1.467, H25 1.083
C9: C8 1.467, C10 1.402, C18 1.396
C10: C9 1.402, C11 1.383, H26 1.079
C11: C10 1.383, C12 1.395, H27 1.080
C12: C11 1.395, C13 1.498, C17 1.387
C13: C12 1.498, F14 1.342, F15 1.339, F16 1.335
F14: C13 1.342
F15: C13 1.339
F16: C13 1.335
C17: C12 1.387, C18 1.390, H28 1.080
C18: C9 1.396, C17 1.390, H29 1.082

Double bonds: O1=C2, C7=C8
Aromatic bonds: C9:C10, C9:C18, C10:C11, C11:C12, C12:C17, C17:C18

C5 [C@H]: H22, O6, C7 anticlockwise seen from C4
C7=C8 E: C5 and C9 on opposite sides

# C#CCN(C)/C=C/C(C)=O

{"atoms": ["C", "C", "C", "N", "C", "C", "C", "C", "C", "O", "H", "H", "H", "H", "H", "H", "H", "H", "H", "H", "H"],
 "positions": [[-1.498, 0.571, -3.413], [-1.604, 1.04, -2.308], [-1.716, 1.558, -0.937], [-1.221, 0.629, 0.061], [-1.952, -0.612, 0.201], [0.112, 0.637, 0.329], [0.841, -0.362, 0.873], [2.264, -0.132, 1.148], [3.033, -1.318, 1.682], [2.814, 0.941, 0.959], [-1.398, 0.171, -4.392], [-2.76, 1.784, -0.721], [-1.154, 2.487, -0.85], [-1.806, -1.006, 1.205], [-3.011, -0.417, 0.054], [-1.625, -1.36, -0.526], [0.626, 1.563, 0.098], [0.419, -1.331, 1.097], [4.07, -1.041, 1.843], [2.975, -2.146, 0.976], [2.589, -1.657, 2.618]]}

Bonds of each atom but hydrogen, with their lengths:
C1: C2 1.205, H11 1.062
C2: C1 1.205, C3 1.470
C3: C2 1.470, N4 1.451, H12 1.090, H13 1.089
N4: C3 1.451, C5 1.447, C6 1.360
C5: N4 1.447, H14 1.088, H15 1.087, H16 1.093
C6: N4 1.360, C7 1.351, H17 1.084
C7: C6 1.351, C8 1.467, H18 1.080
C8: C7 1.467, C9 1.511, O10 1.220
C9: C8 1.511, H19 1.085, H20 1.090, H21 1.090
O10: C8 1.220

Double bonds: C6=C7, C8=O10
Triple bond: C1#C2

C6=C7 E: N4 and C8 on opposite sides